# Calculated vibrations of CO[C@@H]1CC[C@H](C[C@H](S)Cc2cccc3c2NCN3)[C@@H]1C, C17H26N2OS (gas phase, harmonic)

Frequencies (harmonic, cm-1): 18, 20, 45, 49, 76, 80, 101, 125, 140, 164, 173, 190, 203, 214, 237, 249, 259, 262, 281, 293, 309, 312, 388, 428, 455, 460, 490, 528, 537, 545, 576, 580, 614, 630, 632, 658, 665, 703, 749, 785, 796, 823, 839, 861, 872, 886, 899, 909, 957, 964, 969, 993, 998, 1008, 1031, 1039, 1044, 1047, 1056, 1083, 1090, 1096, 1116, 1135, 1151, 1163, 1172, 1177, 1178, 1187, 1197, 1215, 1229, 1233, 1245, 1259, 1266, 1276, 1288, 1291, 1304, 1314, 1325, 1340, 1345, 1348, 1358, 1368, 1386, 1390, 1402, 1411, 1427, 1445, 1450, 1477, 1481, 1485, 1491, 1500, 1504, 1507, 1508, 1518, 1519, 1524, 1551, 1653, 1673, 2695, 2925, 2968, 2992, 2998, 3012, 3024, 3037, 3046, 3049, 3054, 3057, 3068, 3070, 3086, 3094, 3096, 3106, 3120, 3121, 3137, 3179, 3190, 3206, 3561, 3593
Zero-point energy: 11.143 eV
Entropy at 298.15 K (vibrations below 60 cm^-1 counted as 60): 627.2 J/(mol K)
Rotational constants (GHz): 0.502, 0.145, 0.125